**Reaction thermochemistry, calculated (isolated molecules, 298.15 K, machine-learned potential, ±2 kJ/mol)**

reaction: reaction enthalpy (kJ/mol); ΔG (kJ/mol); log10 K
C=CCCC(=O)N=C + Cl -> C=NC(=O)CCC(C)Cl: -80; -34; 5.9
C=CCCC(=O)N=C + BrBr -> C=NC(=O)CCC(Br)CBr: -126; -77; 13.4
C=CCCC(=O)N=C + Cl -> C=NC(=O)CCCCCl: -64; -18; 3.2
C=CCCC(=O)N=C + O -> C=NC(=O)CCCCO: -44; 8; -1.4
C=NC(=O)CBr + C -> C=NC=O + CCBr: 33; 26; -4.6
C=NC(=O)CBr + C -> C=NC(C)=O + CBr: 1; -4; 0.7
C=NC(=O)CBr + ClCl -> C=NC(=O)C(Cl)Br + Cl: -96; -93; 16.3
C=NC(=O)CBr + Cl -> C=NC(=O)CCl + Br: 12; 11; -2.0